**Conformers, computed (isolated molecules, atoms numbered as in the SMILES, hydrogens last, machine-learned potential, ±0.1 kcal/mol)**

**CC(=O)C/C=C/C(=O)OCC#N**

conformer,shape,relative energy (kcal/mol)
1,C1-C2-C4-C5 -179°; C2-C4-C5-C6 -125°; C5-C6-C7-O8 4°; C6-C7-O9-C10 179°; C7-O9-C10-C11 -178°,0.00
2,C1-C2-C4-C5 176°; C2-C4-C5-C6 124°; C5-C6-C7-O8 -2°; C6-C7-O9-C10 179°; C7-O9-C10-C11 -78°,0.03
3,C1-C2-C4-C5 170°; C2-C4-C5-C6 -129°; C5-C6-C7-O8 180°; C6-C7-O9-C10 179°; C7-O9-C10-C11 -79°,0.11
4,C1-C2-C4-C5 -179°; C2-C4-C5-C6 127°; C5-C6-C7-O8 -3°; C6-C7-O9-C10 -179°; C7-O9-C10-C11 80°,0.29
5,C1-C2-C4-C5 -83°; C2-C4-C5-C6 116°; C5-C6-C7-O8 1°; C6-C7-O9-C10 -178°; C7-O9-C10-C11 80°,0.37

**CC(=O)C/C=C\C(=O)OCC#N**

conformer,shape,relative energy (kcal/mol)
1,C1-C2-C4-C5 -160°; C2-C4-C5-C6 71°; C5-C6-C7-O8 -3°; C6-C7-O9-C10 -180°; C7-O9-C10-C11 76°,0.00
2,C1-C2-C4-C5 -161°; C2-C4-C5-C6 68°; C5-C6-C7-O8 1°; C6-C7-O9-C10 179°; C7-O9-C10-C11 78°,0.00
3,C1-C2-C4-C5 174°; C2-C4-C5-C6 -178°; C5-C6-C7-O8 -1°; C6-C7-O9-C10 180°; C7-O9-C10-C11 179°,0.07
4,C1-C2-C4-C5 161°; C2-C4-C5-C6 -70°; C5-C6-C7-O8 1°; C6-C7-O9-C10 -180°; C7-O9-C10-C11 -177°,0.41
5,C1-C2-C4-C5 -161°; C2-C4-C5-C6 67°; C5-C6-C7-O8 3°; C6-C7-O9-C10 179°; C7-O9-C10-C11 -179°,0.42